**Bond lengths and angles of CN[C@]1(C(C)=O)NC[C@@H](C)C[C@@]1(C(F)F)N(C)C (computed, gas phase, atoms numbered as in the SMILES, hydrogens last)**

| bond | length (Å) |
| --- | --- |
| C1-N2 | 1.461 |
| N2-C3 | 1.481 |
| C3-C4 | 1.554 |
| C4-C5 | 1.507 |
| C4=O6 | 1.212 |
| C3-N7 | 1.434 |
| N7-C8 | 1.453 |
| C8-C9 | 1.534 |
| C9-C10 | 1.521 |
| C9-C11 | 1.525 |
| C11-C12 | 1.548 |
| C12-C13 | 1.533 |
| C13-F14 | 1.361 |
| C13-F15 | 1.368 |
| C12-N16 | 1.475 |
| N16-C17 | 1.462 |
| N16-C18 | 1.458 |
| C12-C3 | 1.590 |

| angle | value (degrees) |
| --- | --- |
| C1-N2-C3 | 113.7 |
| N2-C3-C4 | 107.5 |
| N2-C3-N7 | 111.7 |
| N2-C3-C12 | 111.5 |
| C4-C3-N7 | 107.1 |
| C4-C3-C12 | 111.8 |
| N7-C3-C12 | 107.2 |
| C3-C4-C5 | 119.3 |
| C3-C4-O6 | 120.0 |
| C5-C4-O6 | 120.1 |
| C3-N7-C8 | 116.0 |
| N7-C8-C9 | 109.8 |
| C8-C9-C10 | 111.2 |
| C8-C9-C11 | 108.5 |